## Conformers of COC(=O)c1cnccc1Cc1ccccc1 (computed, isolated molecules, atoms numbered as in the SMILES, hydrogens last, ±0.4 kJ/mol)

| conformer | shape | relative energy (kJ/mol) |
| --- | --- | --- |
| 1 | C1-O2-C3-O4 0°; O2-C3-C5-C6 -26°; C9-C10-C11-C12 108°; C10-C11-C12-C13 -55° | 0.00 |
| 2 | C1-O2-C3-O4 1°; O2-C3-C5-C6 18°; C9-C10-C11-C12 -11°; C10-C11-C12-C13 -82° | 1.37 |
| 3 | C1-O2-C3-O4 -1°; O2-C3-C5-C6 -26°; C9-C10-C11-C12 -72°; C10-C11-C12-C13 -73° | 2.54 |
| 4 | C1-O2-C3-O4 6°; O2-C3-C5-C6 -145°; C9-C10-C11-C12 -122°; C10-C11-C12-C13 34° | 2.94 |